Calculated enthalpies of homolysis (isolated molecules, 298.15 K, some bonds left out, ±2 kJ/mol)

CCC(C)Oc1ccc(F)c([N+](=O)[O-])c1F:

bond: radicals formed, enthalpy of homolysis (kJ/mol)
C-O: C[CH]CC + [O]c1ccc(F)c([N+](=O)[O-])c1F, 286.7
C-C: [CH2]C + C[CH]Oc1ccc(F)c([N+](=O)[O-])c1F, 366.5
C-C: CC[CH]Oc1ccc(F)c([N+](=O)[O-])c1F + [CH3], 370.7
C-C: [CH3] + [CH2]C(C)Oc1ccc(F)c([N+](=O)[O-])c1F, 382.7
C-H: CC[C](C)Oc1ccc(F)c([N+](=O)[O-])c1F + [H], 403.5
C-H: C[CH]C(C)Oc1ccc(F)c([N+](=O)[O-])c1F + [H], 414.5
C-H: [CH2]CC(C)Oc1ccc(F)c([N+](=O)[O-])c1F + [H], 426.1
C-H: [CH2]C(CC)Oc1ccc(F)c([N+](=O)[O-])c1F + [H], 427.5
C-O: CCC(C)[O] + O=[N+]([O-])c1c(F)[c]ccc1F, 429.9
C-H: CCC(C)Oc1[c]cc(F)c([N+](=O)[O-])c1F + [H], 473.2
C-H: CCC(C)Oc1c[c]c(F)c([N+](=O)[O-])c1F + [H], 485.1
C-F: CCC(C)Oc1[c]c([N+](=O)[O-])c(F)cc1 + [F], 498.9
C-F: CCC(C)Oc1cc[c]c([N+](=O)[O-])c1F + [F], 516.3

C#CCc1ccc(N)cc1:

C-H: C#C[CH]c1ccc(N)cc1 + [H], 325.1
N-H: C#CCc1ccc([NH])cc1 + [H], 378.8
C-C: C#C[CH2] + Nc1cc[c]cc1, 381.8
C-N: C#CCc1cc[c]cc1 + [NH2], 435.7
C-C: [C]#C + [CH2]c1ccc(N)cc1, 463.4
C-H: C#CCc1[c]cc(N)cc1 + [H], 471.4
C-H: C#CCc1c[c]c(N)cc1 + [H], 473.6
C-H: [C]#CCc1ccc(N)cc1 + [H], 556.2

CC(=O)NCOC(=O)c1cccc(CO)c1:

C-O: [CH2]c1cccc(C(=O)OCNC(C)=O)c1 + [OH], 341.4
C-H: CC(=O)NCOC(=O)c1cccc([CH]O)c1 + [H], 349.2
C-O: [CH2]NC(C)=O + [O]C(=O)c1cccc(CO)c1, 363.8
C-C: [CH3] + O=[C]NCOC(=O)c1cccc(CO)c1, 373.6
C-H: [CH2]C(=O)NCOC(=O)c1cccc(CO)c1 + [H], 411.6
C-N: C[C]=O + [NH]COC(=O)c1cccc(CO)c1, 413.4
C-N: CC([NH])=O + [CH2]OC(=O)c1cccc(CO)c1, 414.6
C-H: CC(=O)N[CH]OC(=O)c1cccc(CO)c1 + [H], 415.9
C-C: CC(=O)NCOC(=O)c1c[c]ccc1 + [CH2]O, 416.1
C-O: CC(=O)NC[O] + O=[C]c1cccc(CO)c1, 425.2
O-H: CC(=O)NCOC(=O)c1cccc(C[O])c1 + [H], 439.8
C-C: CC(=O)NCO[C]=O + OCc1c[c]ccc1, 453.9
N-H: CC(=O)[N]COC(=O)c1cccc(CO)c1 + [H], 463.9
C-H: CC(=O)NCOC(=O)c1c[c]cc(CO)c1 + [H], 472.5
C-H: CC(=O)NCOC(=O)c1cc[c]c(CO)c1 + [H], 475.2
C-H: CC(=O)NCOC(=O)c1[c]c(CO)ccc1 + [H], 476.8
C-H: CC(=O)NCOC(=O)c1[c]ccc(CO)c1 + [H], 478.0

CC(=O)Nc1cc(C#N)ccn1:

C-N: C[C]=O + N#Cc1ccnc([NH])c1, 370.0
C-C: [CH3] + N#Cc1ccnc(N[C]=O)c1, 374.6
C-H: [CH2]C(=O)Nc1cc(C#N)ccn1 + [H], 409.9
N-H: CC(=O)[N]c1cc(C#N)ccn1 + [H], 445.0
C-H: CC(=O)Nc1cc(C#N)c[c]n1 + [H], 454.7
C-N: CC([NH])=O + N#Cc1c[c]ncc1, 466.9
C-H: CC(=O)Nc1[c]c(C#N)ccn1 + [H], 483.6
C-H: CC(=O)Nc1cc(C#N)[c]cn1 + [H], 486.2
C-C: CC(=O)Nc1c[c]ccn1 + [C]#N, 548.6

CN=CC(N)=O:

C-N: [CH3] + [N]=CC(N)=O, 321.4
C-H: [CH2]N=CC(N)=O + [H], 363.8
C-C: [CH]=NC + N[C]=O, 369.4
C-H: CN=[C]C(N)=O + [H], 423.8
C-N: CN=C[C]=O + [NH2], 435.6
N-H: CN=CC([NH])=O + [H], 485.3

CNc1cccc(C(N)=O)c1:

C-N: [CH3] + [NH]c1cccc(C(N)=O)c1, 305.2
N-H: C[N]c1cccc(C(N)=O)c1 + [H], 372.9
C-H: [CH2]Nc1cccc(C(N)=O)c1 + [H], 383.0
C-N: CNc1cccc([C]=O)c1 + [NH2], 409.7
C-C: CNc1c[c]ccc1 + N[C]=O, 422.2
C-N: C[NH] + NC(=O)c1c[c]ccc1, 424.6
N-H: CNc1cccc(C([NH])=O)c1 + [H], 461.7
C-H: CNc1[c]c(C(N)=O)ccc1 + [H], 467.6
C-H: CNc1cc[c]c(C(N)=O)c1 + [H], 468.4
C-H: CNc1c[c]cc(C(N)=O)c1 + [H], 471.0
C-H: CNc1[c]ccc(C(N)=O)c1 + [H], 472.7